Relaxed molecules, calculated positions (nm). Atoms in the order of the SMILES, hydrogens last

**C=CCS/C=C/c1ccco1**

C1: at (-0.0039, -0.3389, -0.0566)
C2: at (-0.1313, -0.3032, -0.0409)
C3: at (-0.2024, -0.2094, -0.1324)
S4: at (-0.2527, -0.0561, -0.0486)
C5: at (-0.0962, 0.0093, -0.0090)
C6: at (-0.0752, 0.1406, 0.0094)
C7: at (0.0510, 0.1967, 0.0509)
C8: at (0.0903, 0.3254, 0.0732)
C9: at (0.2279, 0.3198, 0.1112)
C10: at (0.2618, 0.1887, 0.1094)
O11: at (0.1555, 0.1120, 0.0729)
H12: at (0.0545, -0.3020, -0.1398)
H13: at (0.0446, -0.4061, 0.0127)
H14: at (-0.1883, -0.3399, 0.0438)
H15: at (-0.1413, -0.1846, -0.2190)
H16: at (-0.2963, -0.2522, -0.1675)
H17: at (-0.0165, -0.0624, 0.0064)
H18: at (-0.1551, 0.2119, -0.0063)
H19: at (0.0281, 0.4127, 0.0633)
H20: at (0.2926, 0.4019, 0.1366)
H21: at (0.3528, 0.1358, 0.1304)

Angles: C1–C2–C3 124°, C2–C3–S4 112°, C3–S4–C5 100°, S4–C5–C6 123°, C5–C6–C7 124°, C6–C7–C8 132°, C6–C7–O11 118°, C8–C7–O11 110°, C7–C8–C9 106°, C8–C9–C10 106°, C9–C10–O11 111°, C7–O11–C10 107°

**CC(=O)Nc1ncccc1[Si](C)(C)C**

C1: at (-0.2377, -0.2361, -0.1818)
C2: at (-0.1507, -0.1633, -0.0824)
O3: at (-0.0544, -0.2143, -0.0289)
N4: at (-0.1890, -0.0334, -0.0593)
C5: at (-0.1444, 0.0433, 0.0506)
N6: at (-0.2458, 0.0975, 0.1182)
C7: at (-0.2172, 0.1695, 0.2265)
C8: at (-0.0879, 0.1877, 0.2726)
C9: at (0.0158, 0.1343, 0.1974)
C10: at (-0.0084, 0.0614, 0.0803)
Si11: at (0.1429, 0.0148, -0.0234)
C12: at (0.1046, -0.0122, -0.2043)
C13: at (0.2360, -0.1273, 0.0530)
C14: at (0.2538, 0.1661, -0.0166)
H15: at (-0.3368, -0.2525, -0.1394)
H16: at (-0.2490, -0.1776, -0.2730)
H17: at (-0.1922, -0.3319, -0.2045)
H18: at (-0.2838, -0.0106, -0.0850)
H19: at (-0.3018, 0.2131, 0.2781)
H20: at (-0.0688, 0.2442, 0.3627)
H21: at (0.1179, 0.1518, 0.2291)
H22: at (0.1963, 0.0033, -0.2616)
H23: at (0.0687, -0.1127, -0.2251)
H24: at (0.0308, 0.0596, -0.2405)
H25: at (0.3284, -0.1457, -0.0022)
H26: at (0.1761, -0.2181, 0.0528)
H27: at (0.2632, -0.1038, 0.1560)
H28: at (0.3425, 0.1487, -0.0778)
H29: at (0.2883, 0.1892, 0.0842)
H30: at (0.2032, 0.2545, -0.0557)

Angles: C1–C2–O3 123°, C1–C2–N4 114°, O3–C2–N4 123°, C2–N4–C5 124°, N4–C5–N6 112°, N4–C5–C10 123°, N6–C5–C10 125°, C5–N6–C7 118°, N6–C7–C8 123°, C7–C8–C9 118°, C8–C9–C10 122°, C5–C10–C9 114°, C5–C10–Si11 129°, C9–C10–Si11 117°, C10–Si11–C12 114°, C10–Si11–C13 111°, C10–Si11–C14 105°, C12–Si11–C13 113°, C12–Si11–C14 106°, C13–Si11–C14 108°